## Bonds broken and formed, calculated (isolated molecules, 298.15 K, bond dissociation enthalpies in kcal/mol, machine-learned potential, ±0.5 kcal/mol)

CC(=O)NCC#CCBr + [H][H] -> Br + CC#CCNC(C)=O: ΔH -17.6 kcal/mol
  broken: Br-C in CC(=O)NCC#CCBr 56.9, H-H in [H][H] 104.1
  formed: Br-H in Br 87.2, C-H in CC#CCNC(C)=O 91.4